## Computed geometry and vibrations of CC(C)(C)COC(=O)OCCF, C8H15FO3 (isolated molecules, Å, at the energy minimum)

27
CC(C)(C)COC(=O)OCCF
H -3.40 1.18 1.86
O -2.49 -0.05 0.47
H 3.41 0.86 -0.73
C 1.65 -0.98 -1.74
H 0.90 -2.42 0.49
H -3.23 2.37 -0.38
F -4.54 1.10 -1.23
H 2.62 -2.69 0.17
H 3.59 0.16 0.89
H 0.65 -1.41 -1.85
H 4.10 -0.75 -0.53
C -3.63 0.69 0.91
C 1.89 -1.97 0.54
C 3.34 -0.06 -0.15
H 1.69 -0.07 -2.34
H 2.12 -1.77 1.59
O -0.36 -0.22 0.17
H 2.38 -1.68 -2.14
H -4.41 -0.05 1.04
C 1.95 -0.69 -0.28
H 1.17 0.56 1.32
C -1.32 0.58 0.63
C -4.06 1.72 -0.10
H 1.00 1.26 -0.30
C 0.97 0.33 0.27
O -1.17 1.67 1.10
H -4.86 2.33 0.33

Frequencies (harmonic, cm-1): 26, 38, 71, 84, 106, 143, 177, 219, 233, 263, 266, 286, 289, 335, 367, 410, 410, 465, 510, 578, 719, 780, 810, 893, 898, 940, 952, 959, 959, 966, 991, 1052, 1068, 1085, 1107, 1149, 1174, 1244, 1262, 1285, 1306, 1325, 1328, 1336, 1402, 1405, 1405, 1421, 1438, 1446, 1481, 1486, 1493, 1496, 1504, 1513, 1514, 1519, 1530, 1794, 3027, 3030, 3034, 3050, 3066, 3086, 3100, 3101, 3105, 3108, 3112, 3123, 3126, 3132, 3155
Zero-point energy: 605 kJ/mol
Entropy at 298.15 K (vibrations below 60 cm^-1 counted as 60): 488.6 J/(mol K)
Rotational constants (GHz): 2.131, 0.364, 0.352